# Bond dissociation enthalpies, calculated (gas phase, 298.15 K, from a machine-learned potential, ±0.5 kcal/mol)

## C=CC=CS(C)(=O)=O

| bond | radicals formed | bond dissociation enthalpy (kcal/mol) |
| --- | --- | --- |
| C-C | [CH]=C + [CH]=CS(C)(=O)=O | 116.6 |
| C-H | [CH]=CC=CS(C)(=O)=O + [H] | 112.3 |
| C-H | C=CC=[C]S(C)(=O)=O + [H] | 112.2 |
| C-H | [CH2]S(=O)(=O)C=CC=C + [H] | 103.9 |
| C-H | C=[C]C=CS(C)(=O)=O + [H] | 102.8 |
| C-H | C=C[C]=CS(C)(=O)=O + [H] | 102.6 |
| C-S | [CH]=CC=C + C[S](=O)=O | 82.0 |
| C-S | C=CC=C[S](=O)=O + [CH3] | 71.8 |

## C=CCC=CC=CC=O

| bond | radicals formed | bond dissociation enthalpy (kcal/mol) |
| --- | --- | --- |
| C-C | [CH]=CCC=C + [CH]=CC=O | 119.2 |
| C-H | C=CCC=CC=[C]C=O + [H] | 113.4 |
| C-H | [CH]=CCC=CC=CC=O + [H] | 111.4 |
| C-H | C=CC[C]=CC=CC=O + [H] | 109.0 |
| C-H | C=[C]CC=CC=CC=O + [H] | 108.3 |
| C-H | C=CCC=C[C]=CC=O + [H] | 102.7 |
| C-H | C=CCC=[C]C=CC=O + [H] | 99.7 |
| C-C | [CH]=CC=CCC=C + [CH]=O | 99.3 |
| C-H | C=CCC=CC=C[C]=O + [H] | 90.4 |
| C-C | [CH2]C=C + [CH]=CC=CC=O | 87.8 |
| C-C | [CH]=C + [CH2]C=CC=CC=O | 79.2 |
| C-H | C=C[CH]C=CC=CC=O + [H] | 72.7 |